Calculated effects of one substituent (gas phase, 298.15 K, ±0.02 eV):

Bond dissociation enthalpy

| substituent | molecule | product | bond dissociation enthalpy (eV) |
| --- | --- | --- | --- |
| phenyl | COC(=O)C#CCc1ccccc1 | [C]#CC(=O)OC + [CH2]c1ccccc1 | 4.914 |
| methoxy | COCC#CC(=O)OC | [CH2]OC + [C]#CC(=O)OC | 5.238 |
| dihydroxyboryl | COC(=O)C#CCB(O)O | [C]#CC(=O)OC + [CH2]B(O)O | 5.455 |
| difluoromethyl | COC(=O)C#CCC(F)F | [C]#CC(=O)OC + [CH2]C(F)F | 5.503 |
| H | CC#CC(=O)OC | [CH3] + [C]#CC(=O)OC | 5.544 |
| hydroxymethyl | COC(=O)C#CCCO | [C]#CC(=O)OC + [CH2]CO | 5.549 |

| substituent | molecule | product | bond dissociation enthalpy (eV) |
| --- | --- | --- | --- |
| cyclopropyl | NC(=O)CC#CCC1CC1 | NC(=O)[CH]C#CCC1CC1 + [H] | 3.709 |
| ethyl | CCCC#CCC(N)=O | CCCC#C[CH]C(N)=O + [H] | 3.716 |
| H | CC#CCC(N)=O | CC#C[CH]C(N)=O + [H] | 3.718 |
| amino | NCC#CCC(N)=O | NCC#C[CH]C(N)=O + [H] | 3.721 |
| phenyl | NC(=O)CC#CCc1ccccc1 | NC(=O)[CH]C#CCc1ccccc1 + [H] | 3.724 |
| dimethylamino | CN(C)CC#CCC(N)=O | CN(C)CC#C[CH]C(N)=O + [H] | 3.729 |
| mercapto | NC(=O)CC#CCS | NC(=O)[CH]C#CCS + [H] | 3.741 |
| fluoro | NC(=O)CC#CCF | NC(=O)[CH]C#CCF + [H] | 3.754 |
| acetamido | CC(=O)NCC#CCC(N)=O | CC(=O)NCC#C[CH]C(N)=O + [H] | 3.758 |
| formyl | NC(=O)CC#CCC=O | NC(=O)[CH]C#CCC=O + [H] | 3.764 |
| carboxy | NC(=O)CC#CCC(=O)O | NC(=O)[CH]C#CCC(=O)O + [H] | 3.768 |
| cyano | N#CCC#CCC(N)=O | N#CCC#C[CH]C(N)=O + [H] | 3.772 |

Hydrolysis of the C(=O)-N bond with O

| substituent | molecule | product | reaction enthalpy (eV) |
| --- | --- | --- | --- |
| acetoxy | CC(=O)OCNC(=O)CC=O | CC(=O)OCN + O=CCC(=O)O | 0.251 |
| trifluoromethyl | O=CCC(=O)NCC(F)(F)F | NCC(F)(F)F + O=CCC(=O)O | 0.257 |
| ethynyl | C#CCNC(=O)CC=O | C#CCN + O=CCC(=O)O | 0.300 |
| methylsulfonyl | CS(=O)(=O)CNC(=O)CC=O | CS(=O)(=O)CN + O=CCC(=O)O | 0.308 |
| methoxycarbonyl | COC(=O)CNC(=O)CC=O | COC(=O)CN + O=CCC(=O)O | 0.318 |
| mercapto | O=CCC(=O)NCS | NCS + O=CCC(=O)O | 0.336 |
| methylthio | CSCNC(=O)CC=O | CSCN + O=CCC(=O)O | 0.336 |
| vinyl | C=CCNC(=O)CC=O | C=CCN + O=CCC(=O)O | 0.359 |
| hydroxymethyl | O=CCC(=O)NCCO | NCCO + O=CCC(=O)O | 0.377 |
| cyclopropyl | O=CCC(=O)NCC1CC1 | NCC1CC1 + O=CCC(=O)O | 0.391 |
| silyl | O=CCC(=O)NC[SiH3] | NC[SiH3] + O=CCC(=O)O | 0.392 |
| isopropyl | CC(C)CNC(=O)CC=O | CC(C)CN + O=CCC(=O)O | 0.424 |